# Bonds broken and formed, computed (isolated molecules, 298.15 K, bond dissociation enthalpies in kcal/mol, from a machine-learned potential, ±0.5 kcal/mol)

NC1CC(CO)C(=O)O1 + N → NCC1CC(N)OC1=O + O: ΔH -2.7 kcal/mol
  broken: C-O in NC1CC(CO)C(=O)O1 96.8, N-H in N 107.2
  formed: C-N in NCC1CC(N)OC1=O 88.1, O-H in O 118.6

NC1CC(N)C(=O)O1 + O → NO + NC1CCOC1=O: ΔH 49.4 kcal/mol
  broken: N-C in NC1CC(N)C(=O)O1 91.8, O-H in O 118.6
  formed: N-O in NO 63.6, C-H in NC1CCOC1=O 97.4

NC1CC(O)C(=O)O1 + CCl → CO + NC1CC(Cl)C(=O)O1: ΔH 6.0 kcal/mol
  broken: O-C in NC1CC(O)C(=O)O1 90.3, C-Cl in CCl 83.6
  formed: O-C in CO 91.8, C-Cl in NC1CC(Cl)C(=O)O1 76.1

NC1CCC(=O)O1 + Cl → NC1CC(Cl)C(=O)O1 + [H][H]: ΔH 18.2 kcal/mol
  broken: C-H in NC1CCC(=O)O1 95.4, Cl-H in Cl 103.0
  formed: C-Cl in NC1CC(Cl)C(=O)O1 76.1, H-H in [H][H] 104.1